Geometry, computed (isolated molecules, Å, at the energy minimum)

**N#CC(=S)CC=O, C4H3NOS**

Rotational constants (GHz): 2.658, 1.916, 1.332

10
N#CC(=S)CC=O
O 1.548 -1.180 -0.363
S 0.268 1.614 1.941
C 0.896 -0.465 -1.077
N -1.498 -1.637 1.808
H -1.080 0.311 -1.055
H 0.183 1.531 -0.872
C -0.126 0.531 -0.567
C -0.932 -0.697 1.433
C -0.273 0.476 0.926
H 1.012 -0.486 -2.173

**C#Cc1cccc(Cl)c1, C8H5Cl**

Rotational constants (GHz): 2.776, 0.891, 0.675

14
C#Cc1cccc(Cl)c1
H -1.221 -0.606 -1.799
C -1.412 0.521 1.397
H 2.956 -1.164 -3.103
C 1.432 -0.570 -1.532
C 0.894 0.236 0.716
C -0.051 0.590 1.666
H -2.125 0.802 2.156
C -1.827 0.088 0.143
C -0.900 -0.271 -0.825
H 1.947 0.296 0.945
H -2.883 0.031 -0.078
Cl 0.479 1.129 3.222
C 0.468 -0.199 -0.542
C 2.243 -0.885 -2.368

**NCc1ccc2nc(CO)[nH]c2c1, C9H11N3O**

Rotational constants (GHz): 2.382, 0.392, 0.350

24
NCc1ccc2nc(CO)[nH]c2c1
H -1.507 -3.370 -1.627
C 0.104 4.045 0.002
C 0.046 2.570 0.225
H -0.483 -2.610 1.947
O 1.179 4.406 -0.853
N -0.302 1.981 1.338
C 0.220 -3.338 -0.547
C -0.482 -0.477 1.871
C 0.358 -0.843 -0.825
C -0.306 -1.738 1.329
C -0.234 0.624 1.050
H -1.671 -3.986 -0.143
H -0.790 -0.339 2.898
N 0.343 1.695 -0.786
H 0.694 1.961 -1.687
H 1.999 4.275 -0.372
N -1.048 -3.956 -0.941
H 0.683 -0.983 -1.849
C 0.178 0.425 -0.277
H 0.877 -3.341 -1.417
H -0.799 4.381 -0.505
H 0.154 4.537 0.972
H 0.681 -3.982 0.202
C 0.106 -1.934 -0.005

**CC[C@H]1CC[C@H]2N(CCO)CC[C@]12C, C12H23NO**

Rotational constants (GHz): 1.429, 0.404, 0.365

37
CC[C@H]1CC[C@H]2N(CCO)CC[C@]12C
H 0.249 2.191 0.771
H 1.671 1.600 -0.855
C 0.561 -0.243 -0.694
H -2.112 2.701 0.093
H 1.982 -2.662 -0.906
H -4.431 1.874 0.562
C -3.634 1.185 0.286
H 2.850 -2.990 1.383
O 3.879 -1.195 1.444
H -0.564 1.604 -2.853
N 1.373 -0.984 0.248
H 2.957 -1.183 -1.066
H 0.312 -2.791 0.626
C -1.428 0.949 -0.944
C -0.597 0.268 0.152
H -3.240 0.748 1.204
H -1.508 -0.901 1.785
H -4.075 0.378 -0.300
C -0.145 1.275 1.210
H -1.647 -1.624 0.182
H -0.285 2.720 -1.535
H 0.667 -1.833 2.063
C 1.034 0.967 -1.472
H -0.989 1.549 1.844
C -0.326 1.660 -1.792
H 3.148 -0.567 1.495
H 4.204 -2.814 0.262
C 2.406 -1.805 -0.358
H -1.879 0.157 -1.551
H 1.589 0.712 -2.374
C -0.995 -1.041 0.834
H -2.970 2.358 -1.389
C 3.363 -2.290 0.714
H 0.120 -0.945 -1.429
C -2.538 1.889 -0.502
C 0.370 -1.768 1.017
H 0.630 0.847 1.844